Computed isomers of C14H16N6O4 (isolated molecules, 298.15 K, ±1 kcal/mol)

isomer                                                      enthalpy above the lowest of these (kcal/mol)
O=C(OCOc1nnn[nH]1)c1cncc(NC(=O)C2CCCC2)c1                   0.0
CN(C)CC(=O)c1cnc2cnc(O)nc2c1NC(=O)C/C=N\O                   5.5
CC(C)(C)c1nnccc1C(=O)Nc1[nH]cc(C(N)=O)c1[N+](=O)[O-]        33.3
OCN(c1c[nH]c(Cc2[nH]cnc2/C=N/O)c1)c1occc1NO                 72.3
Cn1nc2ccc([N+](=O)[O-])c(C(=O)N[C@@H]3CCC[C@H]3/C=N\O)c2n1  82.1
C#C[C@@]1(N/C=N\O)OC[C@@H](N)[C@H](COc2cc3n[nH]cc3cn2)O1    83.2